# Geometry and vibrations (calculated, gas phase, Å, at the energy minimum)

## c1nnc2c(n1)[C@@]1(CN[C@@]34CCCC[C@@H]3CCOC4)CCN[C@@H]1C2, C18H27N5O

51
C18H27N5O
C -1.7572 0.3444 -2.1303
H -2.7482 -0.1048 1.4553
O -1.7328 0.4616 -3.5388
C 0.7431 0.1137 -2.0989
C 2.0614 0.6855 -1.5760
H 2.1918 2.4232 -2.8498
H 1.4388 -0.4982 -4.0461
H 0.6229 -1.1183 0.3250
C 2.1635 2.1947 -1.7817
H 3.0996 2.5631 -1.3597
C -0.4683 0.8312 -1.4628
C -0.7856 -0.9229 1.9608
H 2.0523 -0.7594 1.9353
N -0.0356 1.1427 2.7134
H -0.4622 2.5748 -2.7106
C 0.1791 -0.2669 2.9605
N 1.4835 -3.5585 2.9603
C -0.3479 2.3461 -1.6500
C -2.0671 -0.1712 2.2988
H 1.0436 2.8114 -0.0552
H 2.1496 -0.9647 3.6923
H -1.0517 -1.4394 -0.0786
H 0.6866 -0.9422 -1.8122
C 0.6581 0.1419 -3.6268
C -0.4036 -0.7523 0.4706
H 0.3438 1.7186 3.4531
H 1.0214 3.9798 -1.3535
H -1.1869 2.8145 -1.1300
N -0.6161 0.5934 -0.0217
H -0.0374 1.2247 0.5166
N -1.1941 -3.4346 2.1175
H -1.0562 -5.4959 2.3351
H 2.8963 0.1768 -2.0640
C -1.5317 1.2370 2.7081
C 0.8874 -2.4217 2.6916
H -1.8416 1.9992 1.9986
H -1.9442 -0.7025 -1.8572
H -1.9053 1.5042 3.6990
C -0.4669 -2.3553 2.2686
H -0.8559 -1.3842 -3.8062
H 2.1459 0.4728 -0.5051
H -0.2135 -0.5469 3.9550
C -0.5143 -4.5652 2.4228
H 0.8234 1.1488 -4.0115
H -0.8049 -0.2579 -5.1749
H -2.5798 -0.6472 3.1334
C 1.4914 -1.0362 2.8299
C -0.7030 -0.3350 -4.0944
H -2.5924 0.9467 -1.7763
C 0.9781 2.9101 -1.1433
N 0.7427 -4.6796 2.8141

Harmonic vibrations (cm^-1): 22, 34, 47, 100, 110, 132, 158, 163, 170, 198, 211, 227, 246, 268, 318, 320, 329, 340, 358, 368, 392, 413, 431, 450, 458, 469, 493, 509, 549, 555, 589, 603, 632, 650, 659, 679, 714, 774, 795, 806, 812, 824, 837, 850, 858, 892, 898, 901, 910, 926, 937, 945, 952, 966, 987, 998, 1005, 1013, 1029, 1038, 1049, 1055, 1070, 1079, 1090, 1108, 1112, 1130, 1142, 1154, 1162, 1167, 1174, 1183, 1205, 1216, 1222, 1227, 1230, 1242, 1249, 1252, 1277, 1280, 1289, 1301, 1308, 1311, 1316, 1326, 1333, 1346, 1359, 1369, 1374, 1380, 1382, 1387, 1393, 1402, 1404, 1415, 1421, 1422, 1429, 1447, 1480, 1485, 1487, 1489, 1494, 1495, 1496, 1508, 1509, 1516, 1518, 1535, 1583, 1623, 2891, 2959, 2972, 2982, 3006, 3016, 3017, 3031, 3031, 3036, 3037, 3055, 3059, 3060, 3071, 3074, 3079, 3087, 3095, 3101, 3107, 3115, 3127, 3140, 3206, 3530, 3534
Zero-point energy: 281.8 kcal/mol
Entropy at 298.15 K (vibrations below 60 cm^-1 counted as 60): 588.0 J/(mol K)
Rotational constants (GHz): 0.399, 0.162, 0.149

## c1nnc2c(n1)[C@@]1(CN[C@]34CCCC[C@@H]3CCOC4)CCN[C@@H]1C2, C18H27N5O

51
C18H27N5O
H 2.4332 2.8173 -2.0285
H -2.4796 1.0112 0.2636
N -3.1243 -1.9863 1.5678
H 2.1020 -1.4582 0.2478
C -2.5983 -2.2882 0.2542
H 2.6717 0.7894 2.2514
C 1.4873 0.6243 0.4831
C -1.7212 -3.4723 -0.1407
C -1.3645 -1.5122 -1.5350
H 0.0562 0.3749 -0.9208
C 1.2611 3.1614 1.9925
H 2.2943 3.3617 2.2943
N -0.3673 -2.9493 -3.5632
C -0.5186 -1.6370 -3.5825
H 0.9401 1.8490 3.6793
C -3.5648 -0.5686 1.3989
H -3.4697 -2.3404 -0.4122
C 0.8177 1.8305 2.5951
C -1.8394 -1.0254 -0.2005
H -4.6485 -0.5466 1.3047
C 2.7539 0.6965 -2.1037
O 2.2721 -0.5053 -1.5189
H -0.2079 -1.1500 -4.4957
N -0.7361 -3.6300 -2.4569
H -3.6302 0.0820 -0.7055
H -0.8682 -0.5439 1.6686
C 1.9759 1.9113 -1.6234
H 2.6676 0.5631 -3.1801
C -2.9005 0.0224 0.1007
C 1.6128 0.6700 2.0034
C -0.5770 -0.7418 0.6333
H 3.0149 2.0747 0.2275
H 3.4270 -0.2864 0.1835
H 0.1409 3.0517 0.1536
N 0.0851 0.4349 0.0911
C 1.9714 1.9675 -0.0984
H -2.2570 -4.4098 -0.2617
H 1.5728 4.0730 0.0562
H 0.6531 3.9749 2.3908
C 1.1823 3.1397 0.4685
H -3.2987 0.0028 2.2859
H 0.0648 -1.6331 0.6435
C -1.2189 -2.9229 -1.4625
C 2.3838 -0.4676 -0.1083
H 3.8166 0.8140 -1.8536
H 1.2975 -0.2805 2.4409
H -0.2447 1.6804 2.3894
H -2.3739 -2.0210 2.2471
H 0.9538 1.8733 -2.0077
H -0.8902 -3.6344 0.5487
N -1.0105 -0.8409 -2.6054

Harmonic vibrations (cm^-1): 19, 22, 66, 74, 102, 115, 133, 158, 174, 186, 225, 232, 249, 268, 291, 318, 320, 334, 365, 379, 387, 413, 423, 431, 442, 481, 515, 516, 533, 555, 574, 607, 629, 645, 668, 688, 735, 759, 799, 803, 816, 826, 839, 857, 858, 877, 888, 912, 922, 926, 935, 944, 961, 964, 980, 997, 1000, 1006, 1019, 1031, 1039, 1046, 1063, 1089, 1105, 1112, 1118, 1126, 1138, 1147, 1160, 1165, 1176, 1184, 1193, 1203, 1217, 1222, 1230, 1244, 1250, 1257, 1272, 1277, 1280, 1294, 1301, 1304, 1324, 1334, 1343, 1351, 1356, 1359, 1372, 1376, 1383, 1385, 1392, 1396, 1398, 1406, 1412, 1416, 1423, 1473, 1480, 1488, 1489, 1491, 1495, 1498, 1501, 1504, 1509, 1516, 1524, 1562, 1583, 1618, 2971, 2977, 2978, 2979, 2986, 3013, 3022, 3031, 3032, 3034, 3038, 3056, 3063, 3066, 3072, 3074, 3076, 3080, 3086, 3091, 3106, 3112, 3133, 3137, 3207, 3503, 3511
Zero-point energy: 281.6 kcal/mol
Entropy at 298.15 K (vibrations below 60 cm^-1 counted as 60): 592.5 J/(mol K)
Rotational constants (GHz): 0.355, 0.221, 0.161

## N#C[C@@H](N[C@H]1CO1)C(=O)O, C5H6N2O3

16
C5H6N2O3
H -0.6654 0.1420 -1.2827
O -1.6521 2.6040 -0.7512
H 1.6651 -3.2149 0.8046
H -0.4453 -0.3078 1.2328
H 1.9059 -1.0040 -0.4046
N 1.7098 2.1506 -1.5620
C 0.9943 -1.2281 0.1352
O 0.2215 -2.2841 -0.4641
H 0.1654 -2.5759 1.6472
C 0.8482 1.5520 -1.0786
H -2.4046 3.0724 -0.3670
N 0.3089 -0.0825 0.5963
C -0.2175 0.7385 -0.4750
C -1.3520 1.5970 0.0701
O -1.9312 1.3460 1.0895
C 0.8489 -2.5052 0.8095

Harmonic vibrations (cm^-1): 43, 63, 78, 129, 156, 234, 304, 370, 432, 471, 511, 556, 615, 642, 719, 773, 794, 870, 915, 987, 999, 1101, 1152, 1162, 1176, 1200, 1230, 1300, 1318, 1337, 1387, 1425, 1518, 1553, 1831, 2303, 2980, 3113, 3165, 3209, 3543, 3769
Zero-point energy: 73.5 kcal/mol
Entropy at 298.15 K (vibrations below 60 cm^-1 counted as 60): 412.1 J/(mol K)
Rotational constants (GHz): 2.076, 0.913, 0.695